# Computed conformers (isolated molecules, atoms numbered as in the SMILES, hydrogens last, ±0.4 kJ/mol)

## CC(C)(C)[C@H](CS(C)(=O)=O)N=O

| conformer | shape | relative energy (kJ/mol) |
| --- | --- | --- |
| 1 | C1-C2-C5-C6 173°; C2-C5-C6-S7 143°; C5-C6-S7-C8 64°; C2-C5-N11-O12 -117° | 0.0 |
| 2 | C1-C2-C5-C6 -60°; C2-C5-C6-S7 123°; C5-C6-S7-C8 172°; C2-C5-N11-O12 128° | 2.5 |
| 3 | C1-C2-C5-C6 -70°; C2-C5-C6-S7 156°; C5-C6-S7-C8 -72°; C2-C5-N11-O12 -106° | 6.9 |
| 4 | C1-C2-C5-C6 -44°; C2-C5-C6-S7 -58°; C5-C6-S7-C8 -53°; C2-C5-N11-O12 -103° | 17.8 |

## N[C@H]1CCNC(=O)C1

| conformer | shape | relative energy (kJ/mol) |
| --- | --- | --- |
| 1 | H9-N1-C2-C3 -175° | 0.0 |
| 2 | H9-N1-C2-C3 66° | 0.5 |
| 3 | H9-N1-C2-C3 -72° | 3.5 |